**Computed reaction energies (gas phase, 298.15 K, ±0.04 eV)**

reaction	ΔH (eV)	ΔG (eV)
COC=O + COc1nsnc1OC(C)C = COC(=O)C(C)Oc1nsnc1OC + C	-0.235	-0.126
CO + COc1nsnc1OC(C)C(=O)O = COC(=O)C(C)Oc1nsnc1OC + O	-0.232	-0.173
CC + COC(=O)COc1nsnc1OC = COC(=O)C(C)Oc1nsnc1OC + C	-0.297	-0.254
COC(=O)C(C)Oc1nsnc1OCCl + Cl = COC(=O)C(C)Oc1nsnc1OC + ClCl	1.234	1.200
COC(=O)C(Cl)(CC=O)c1ccc(C=O)nc1C#N + Cl = COC(=O)C(CC=O)c1ccc(C=O)nc1C#N + ClCl	0.944	0.883
COC(=O)C(CC=O)c1cc([N+](=O)[O-])c(C=O)nc1C#N + O = COC(=O)C(CC=O)c1ccc(C=O)nc1C#N + O[N+](=O)[O-]	0.811	0.739
COC(=O)C(CC(O)OC)c1ccc(C=O)nc1C#N = COC(=O)C(CC=O)c1ccc(C=O)nc1C#N + CO	0.486	-0.099
COC(=O)C(CC=O)c1ccc(C(O)C#N)nc1C#N = COC(=O)C(CC=O)c1ccc(C=O)nc1C#N + C#N	0.487	-0.023
CC(Cc1ncc([Si](C)(C)C)[nH]1)P(C)c1ccns1 + COC=O = COC(=O)C(Cc1ncc([Si](C)(C)C)[nH]1)P(C)c1ccns1 + C	-0.494	-0.384
COC(=O)C(Cc1ncc([Si](C)(C)CCl)[nH]1)P(C)c1ccns1 + Cl = COC(=O)C(Cc1ncc([Si](C)(C)C)[nH]1)P(C)c1ccns1 + ClCl	1.047	1.034
COC(=O)C(Cc1nc([N+](=O)[O-])c([Si](C)(C)C)[nH]1)P(C)c1ccns1 + O = COC(=O)C(Cc1ncc([Si](C)(C)C)[nH]1)P(C)c1ccns1 + O[N+](=O)[O-]	1.371	1.288
COC(=O)C(Cc1ncc([Si](C)(C)C)[nH]1)P(C)c1sncc1[N+](=O)[O-] + O = COC(=O)C(Cc1ncc([Si](C)(C)C)[nH]1)P(C)c1ccns1 + O[N+](=O)[O-]	1.100	1.020
COC(=O)C(Cl)(NO)[Si](C)(CC(C)=O)c1[nH]c(F)cc1[N+](=O)[O-] + O = COC(=O)C(Cl)(NO)[Si](C)(CC(C)=O)c1ccc(F)[nH]1 + O[N+](=O)[O-]	1.222	1.128
COC(=O)C(Cl)(NO)[Si](C)(CC(C)O)c1ccc(F)[nH]1 = COC(=O)C(Cl)(NO)[Si](C)(CC(C)=O)c1ccc(F)[nH]1 + [H][H]	0.495	0.110
COC(=O)C(Cl)(NO)[Si](CCl)(CC(C)=O)c1ccc(F)[nH]1 + Cl = COC(=O)C(Cl)(NO)[Si](C)(CC(C)=O)c1ccc(F)[nH]1 + ClCl	0.937	0.884
CC(=O)C[Si](C)(c1ccc(F)[nH]1)C(Cl)(NO)C(=O)O + CO = COC(=O)C(Cl)(NO)[Si](C)(CC(C)=O)c1ccc(F)[nH]1 + O	-0.307	-0.237